Computed bonds broken and formed (gas phase, 298.15 K, bond dissociation enthalpies in kJ/mol, ±2 kJ/mol):

O=C(O)c1cnsn1 + N → NC(=O)c1cnsn1 + O: ΔH -23.4 kJ/mol
  broken: C-O in O=C(O)c1cnsn1 460.8, N-H in N 448.6
  formed: C-N in NC(=O)c1cnsn1 436.4, O-H in O 496.4

C=CCOCS(C)(=O)=O + C → CCOCS(C)(=O)=O + C=C: ΔH 17.4 kJ/mol
  broken: C-C in C=CCOCS(C)(=O)=O 415.8, C-H in C 438.0
  formed: C-C in CCOCS(C)(=O)=O 374.3, C-H in C=C 462.1